Reaction enthalpies from bond strengths, calculated (gas phase, 298.15 K, bond dissociation enthalpies in kJ/mol, machine-learned potential, ±2 kJ/mol)

C=C(C)C(=O)C1CO1 + chloromethane, CCl → methane, C + C=C(CCl)C(=O)C1CO1: ΔH -9 kJ/mol
  broken: H-C in C=C(C)C(=O)C1CO1 376, C-Cl in chloromethane, CCl 350
  formed: H-C in methane, C 438, C-Cl in C=C(CCl)C(=O)C1CO1 297

COCC(O)(C#N)CN(C)C + chlorine, ClCl → COCC(O)(Cl)C#N + CN(C)CCl: ΔH -92 kJ/mol
  broken: C-C in COCC(O)(C#N)CN(C)C 297, Cl-Cl in chlorine, ClCl 242
  formed: C-Cl in COCC(O)(Cl)C#N 288, C-Cl in CN(C)CCl 343

COC1CN(S(C)(=O)=O)CCO1 + chloromethane, CCl → dimethyl ether, COC + CS(=O)(=O)N1CCOC(Cl)C1: ΔH 30 kJ/mol
  broken: O-C in COC1CN(S(C)(=O)=O)CCO1 380, C-Cl in chloromethane, CCl 350
  formed: O-C in dimethyl ether, COC 349, C-Cl in CS(=O)(=O)N1CCOC(Cl)C1 351